## Computed enthalpies of homolysis (isolated molecules, 298.15 K, machine-learned potential, ±2 kJ/mol)

### CC(CC(F)(F)F)CC(F)(F)F

bond: radicals formed; enthalpy of homolysis (kJ/mol)
- C-C: [CH3] (methyl radical) + FC(F)(F)C[CH]CC(F)(F)F; 366
- C-C: C[CH]CC(F)(F)F + [CH2]C(F)(F)F; 373
- C-H: C[C](CC(F)(F)F)CC(F)(F)F + [H] (hydrogen atom); 404
- C-C: [CH2]C(C)CC(F)(F)F + F[C](F)F; 418
- C-H: CC([CH]C(F)(F)F)CC(F)(F)F + [H] (hydrogen atom); 427
- C-H: [CH2]C(CC(F)(F)F)CC(F)(F)F + [H] (hydrogen atom); 428
- C-F: CC(C[C](F)F)CC(F)(F)F + [F] (fluorine atom); 530

### CC(CC(F)(F)F)CS(C)(=O)=O

- C-S: [CH2]C(C)CC(F)(F)F + C[S](=O)=O; 299
- C-S: CC(C[S](=O)=O)CC(F)(F)F + [CH3] (methyl radical); 301
- C-C: [CH3] (methyl radical) + CS(=O)(=O)C[CH]CC(F)(F)F; 360
- C-C: C[CH]CS(C)(=O)=O + [CH2]C(F)(F)F; 368
- C-C: C[CH]CC(F)(F)F + [CH2]S(C)(=O)=O; 375
- C-H: C[C](CC(F)(F)F)CS(C)(=O)=O + [H] (hydrogen atom); 393
- C-H: CC([CH]S(C)(=O)=O)CC(F)(F)F + [H] (hydrogen atom); 415
- C-C: [CH2]C(C)CS(C)(=O)=O + F[C](F)F; 421
- C-H: CC([CH]C(F)(F)F)CS(C)(=O)=O + [H] (hydrogen atom); 427
- C-H: [CH2]C(CC(F)(F)F)CS(C)(=O)=O + [H] (hydrogen atom); 429
- C-H: [CH2]S(=O)(=O)CC(C)CC(F)(F)F + [H] (hydrogen atom); 436
- C-F: CC(C[C](F)F)CS(C)(=O)=O + [F] (fluorine atom); 532

### CC(CC(N)=O)CC(N)=O

- C-C: C[CH]CC(N)=O + [CH2]C(N)=O; 370
- C-C: [CH3] (methyl radical) + NC(=O)C[CH]CC(N)=O; 371
- C-C: [CH2]C(C)CC(N)=O + N[C]=O; 381
- C-H: CC([CH]C(N)=O)CC(N)=O + [H] (hydrogen atom); 400
- C-H: C[C](CC(N)=O)CC(N)=O + [H] (hydrogen atom); 403
- C-N: CC(C[C]=O)CC(N)=O + [NH2] (amino radical); 424
- C-H: [CH2]C(CC(N)=O)CC(N)=O + [H] (hydrogen atom); 427
- N-H: CC(CC([NH])=O)CC(N)=O + [H] (hydrogen atom); 476

### CC(CC(N)=O)CN(C)C

- C-N: C[N]CC(C)CC(N)=O + [CH3] (methyl radical); 331
- C-N: [CH2]C(C)CC(N)=O + C[N]C; 344
- C-C: C[CH]CC(N)=O + [CH2]N(C)C; 344
- C-C: C[CH]CN(C)C + [CH2]C(N)=O; 366
- C-C: [CH3] (methyl radical) + CN(C)C[CH]CC(N)=O; 367
- C-C: [CH2]C(C)CN(C)C + N[C]=O; 377
- C-H: [CH2]N(C)CC(C)CC(N)=O + [H] (hydrogen atom); 389
- C-H: CC([CH]N(C)C)CC(N)=O + [H] (hydrogen atom); 392
- C-H: C[C](CC(N)=O)CN(C)C + [H] (hydrogen atom); 400
- C-H: CC([CH]C(N)=O)CN(C)C + [H] (hydrogen atom); 402
- C-N: CC(C[C]=O)CN(C)C + [NH2] (amino radical); 419
- C-H: [CH2]C(CC(N)=O)CN(C)C + [H] (hydrogen atom); 430
- N-H: CC(CC([NH])=O)CN(C)C + [H] (hydrogen atom); 467

### CC(CC(N)=O)CS(C)(=O)=O

- C-S: CC(CC(N)=O)C[S](=O)=O + [CH3] (methyl radical); 303
- C-S: [CH2]C(C)CC(N)=O + C[S](=O)=O; 314
- C-C: C[CH]CS(C)(=O)=O + [CH2]C(N)=O; 360
- C-C: [CH3] (methyl radical) + CS(=O)(=O)C[CH]CC(N)=O; 362
- C-C: [CH2]C(C)CS(C)(=O)=O + N[C]=O; 381
- C-C: C[CH]CC(N)=O + [CH2]S(C)(=O)=O; 394
- C-H: C[C](CC(N)=O)CS(C)(=O)=O + [H] (hydrogen atom); 397
- C-H: CC([CH]C(N)=O)CS(C)(=O)=O + [H] (hydrogen atom); 403
- C-H: CC([CH]S(C)(=O)=O)CC(N)=O + [H] (hydrogen atom); 419
- C-N: CC(C[C]=O)CS(C)(=O)=O + [NH2] (amino radical); 424
- C-H: [CH2]C(CC(N)=O)CS(C)(=O)=O + [H] (hydrogen atom); 427
- C-H: [CH2]S(=O)(=O)CC(C)CC(N)=O + [H] (hydrogen atom); 438
- N-H: CC(CC([NH])=O)CS(C)(=O)=O + [H] (hydrogen atom); 475

### CC(CC(N)=O)C[N+](=O)[O-]

- C-N: [CH2]C(C)CC(N)=O + O=[N+][O-]; 268
- C-C: C[CH]C[N+](=O)[O-] + [CH2]C(N)=O; 363
- C-C: [CH2]C(C)C[N+](=O)[O-] + N[C]=O; 373
- C-C: [CH3] (methyl radical) + NC(=O)C[CH]C[N+](=O)[O-]; 376
- C-C: C[CH]CC(N)=O + [CH2][N+](=O)[O-]; 381
- C-H: CC([CH]C(N)=O)C[N+](=O)[O-] + [H] (hydrogen atom); 400
- C-H: C[C](CC(N)=O)C[N+](=O)[O-] + [H] (hydrogen atom); 407
- C-H: CC([CH][N+](=O)[O-])CC(N)=O + [H] (hydrogen atom); 412
- C-N: CC(C[C]=O)C[N+](=O)[O-] + [NH2] (amino radical); 421
- C-H: [CH2]C(CC(N)=O)C[N+](=O)[O-] + [H] (hydrogen atom); 428
- N-H: CC(CC([NH])=O)C[N+](=O)[O-] + [H] (hydrogen atom); 473